**Conformers of C=C[C@@H](COC)N/C=C\C(N)=O, computed (gas phase, atoms numbered as in the SMILES, hydrogens last, ±0.004 eV)**

| conformer | shape | relative energy (eV) |
| --- | --- | --- |
| 1 | C1-C2-C3-C4 -125°; C2-C3-C4-O5 -58°; C3-C4-O5-C6 180°; C2-C3-N7-C8 91°; C3-N7-C8-C9 -164°; hydrogen bond N7-H···O12 1.91 Å | 0.000 |
| 2 | C1-C2-C3-C4 114°; C2-C3-C4-O5 179°; C3-C4-O5-C6 -174°; C2-C3-N7-C8 50°; C3-N7-C8-C9 166°; hydrogen bond N7-H···O12 1.96 Å | 0.016 |
| 3 | C1-C2-C3-C4 119°; C2-C3-C4-O5 63°; C3-C4-O5-C6 174°; C2-C3-N7-C8 76°; C3-N7-C8-C9 -168°; hydrogen bond N7-H···O12 1.96 Å | 0.025 |
| 4 | C1-C2-C3-C4 -106°; C2-C3-C4-O5 -173°; C3-C4-O5-C6 -173°; C2-C3-N7-C8 67°; C3-N7-C8-C9 167°; hydrogen bond N7-H···O12 1.95 Å | 0.045 |
| 5 | C1-C2-C3-C4 -125°; C2-C3-C4-O5 -56°; C3-C4-O5-C6 -79°; C2-C3-N7-C8 89°; C3-N7-C8-C9 -165°; hydrogen bond N7-H···O12 1.91 Å | 0.060 |